Torsional energies, computed (gas phase, the rest relaxed at each angle, atoms numbered as in the SMILES, hydrogens last, ±0.004 eV):

COC(=O)C1C=CC=C1

O2-C3-C5-C6 angle (degrees)	torsional energy (eV)
0	0.012
30	0.007
60	0.000
90	0.012
120	0.012
150	0.007
180	0.000
210	0.007
240	0.012
270	0.012
300	0.000
330	0.007

N=C=NCBr

C2-N3-C4-Br5 angle (degrees)	torsional energy (eV)
0	0.000
30	0.008
60	0.033
90	0.056
120	0.087
150	0.127
180	0.147
210	0.127
240	0.087
270	0.056
300	0.033
330	0.008

O=C/C=C/C(F)(F)F

C3-C4-C5-F6 angle (degrees)	torsional energy (eV)
0	0.000
30	0.033
60	0.073
90	0.033
120	0.000
150	0.031
180	0.073
210	0.031
240	0.000
270	0.033
300	0.073
330	0.033